## Electron affinities of radicals, calculated (isolated molecules, 298.15 K, from a machine-learned potential, ±2 kJ/mol)

radical	anion	electron affinity (kJ/mol)
COC(=O)[CH]C(C)CCN(C)C	COC(=O)[CH-]C(C)CCN(C)C	162.1
COC(=O)[CH]C(C=O)CCC(C)(C)C	COC(=O)[CH-]C(C=O)CCC(C)(C)C	207.7
COC(=O)C[C](C=O)CCC(C)(C)C	COC(=O)C[C-](C=O)CCC(C)(C)C	187.1
COC(=O)[CH]C(CCC=O)C(F)(F)F	COC(=O)[CH-]C(CCC=O)C(F)(F)F	232.1
COC(=O)CC(C[CH]C=O)C(F)(F)F	COC(=O)CC(C[CH-]C=O)C(F)(F)F	223.2
COC(=O)[CH]C(CCSC)OC(C)=O	COC(=O)[CH-]C(CCSC)OC(C)=O	221.1
[CH2]C(=O)OC(CCSC)CC(=O)OC	[CH2-]C(=O)OC(CCSC)CC(=O)OC	199.6
COC(=O)[CH]C(CO)CCC(C)C	COC(=O)[CH-]C(CO)CCC(C)C	198.9
COC(=O)CC(C[O])CCC(C)C	COC(=O)CC(C[O-])CCC(C)C	207.8
COC(=O)[CH]CC(Br)CN	COC(=O)[CH-]CC(Br)CN	199.6
COC(=O)[CH]CC(C#N)CC(N)=O	COC(=O)[CH-]CC(C#N)CC(N)=O	218.8
COC(=O)CC[C](C#N)CC(N)=O	COC(=O)CC[C-](C#N)CC(N)=O	180.2
COC(=O)CCC(C#N)[CH]C(N)=O	COC(=O)CCC(C#N)[CH-]C(N)=O	229.0
COC(=O)CCC(C#N)CC([NH])=O	COC(=O)CCC(C#N)CC([NH-])=O	327.5
COC(=O)[CH]CC(CC(C)(C)C)SC	COC(=O)[CH-]CC(CC(C)(C)C)SC	185.4
COC(=O)[CH]CC(CC(C)C)C(C)=O	COC(=O)[CH-]CC(CC(C)C)C(C)=O	194.5
COC(=O)CC[C](CC(C)C)C(C)=O	COC(=O)CC[C-](CC(C)C)C(C)=O	167.6
[CH2]C(=O)C(CCC(=O)OC)CC(C)C	[CH2-]C(=O)C(CCC(=O)OC)CC(C)C	206.6
COC(=O)[CH]CC(CS(C)(=O)=O)N(C)C	COC(=O)[CH-]CC(CS(C)(=O)=O)N(C)C	203.5
COC(=O)CCC([CH]S(C)(=O)=O)N(C)C	COC(=O)CCC([CH-]S(C)(=O)=O)N(C)C	227.9
[CH2]S(=O)(=O)CC(CCC(=O)OC)N(C)C	[CH2-]S(=O)(=O)CC(CCC(=O)OC)N(C)C	226.5
COC(=O)[CH]CC(F)CBr	COC(=O)[CH-]CC(F)CBr	213.3
[CH2]C(=O)OCC(CCC(F)(F)F)OC	[CH2-]C(=O)OCC(CCC(F)(F)F)OC	204.4